Calculated isomers (gas phase, 298.15 K)

C17H27NOP2 (±0.3 kcal/mol):

isomer: ΔH relative to the lowest isomer listed (kcal/mol)
CP(C)[C@H]1CC[C@@H](O)[C@H]2c3ccccc3CN(P(C)C)[C@H]21: 0.4
CP(C)[C@H]1CC[C@H](O)[C@H]2c3ccccc3CN(P(C)C)[C@H]21: 0.0
CP(C)[C@H]1CC[C@H](O)[C@H]2c3ccccc3CN(P(C)C)[C@@H]21: 0.2
CP(C)[C@H]1CC[C@H](O)[C@@H]2c3ccccc3CN(P(C)C)[C@H]21: 3.0

C8H5F2NOS (±0.6 kcal/mol):

FC(F)c1cc(-c2cccs2)on1: 0.0
FC(F)c1cc(-c2cccs2)no1: 2.5

C13H13NO (±0.2 kcal/mol):

C#C/C=C\CO[C@H](C=C)c1ccncc1: 0.0
C#C/C=C/CO[C@H](C=C)c1ccncc1: 0.5

C8H15N3S (±0.5 kcal/mol):

C[C@H]1CCS[C@@H](C#N)C[C@@H]1NN: 24.5
CN(C)CC(C)(C)c1ncns1: 0.0
CSc1nc[nH]c1[C@H](C)N(C)C: 2.1